# Bond lengths and angles, calculated (isolated molecules, atoms numbered as in the SMILES, hydrogens last)

## CP(C)c1nsc(N(CCO)c2nncnc2S(N)(=O)=O)n1

bond,length (Å)
C1-P2,1.833
P2-C3,1.835
P2-C4,1.828
C4:N5,1.315
N5:S6,1.659
S6:C7,1.722
C7-N8,1.369
N8-C9,1.463
C9-C10,1.518
C10-O11,1.408
N8-C12,1.393
C12:N13,1.330
N13:N14,1.328
N14:C15,1.326
C15:N16,1.337
N16:C17,1.312
C17-S18,1.801
S18-N19,1.628
S18=O20,1.430
S18=O21,1.419
C7:N22,1.308
N22:C4,1.371
C17:C12,1.410
C1-H23,1.090
C1-H24,1.089
C1-H25,1.088
C3-H26,1.088
C3-H27,1.089
C3-H28,1.089
C9-H29,1.088
C9-H30,1.089
C10-H31,1.096
C10-H32,1.089
O11-H33,0.964
C15-H34,1.079
N19-H35,1.009
N19-H36,1.009

angle,value (degrees)
C1-P2-C3,101.2
C1-P2-C4,98.9
C3-P2-C4,98.4
P2-C4-N5,120.6
P2-C4-N22,120.2
N5-C4-N22,119.0
C4-N5-S6,108.2
N5-S6-C7,91.9
S6-C7-N8,125.6
S6-C7-N22,112.2
N8-C7-N22,122.2
C7-N8-C9,121.6
C7-N8-C12,118.6
C9-N8-C12,119.5

## CP(C)c1oncc1NO

bond,length (Å)
C1-P2,1.836
P2-C3,1.835
P2-C4,1.807
C4:O5,1.359
O5:N6,1.390
N6:C7,1.305
C7:C8,1.421
C8-N9,1.402
N9-O10,1.439
C8:C4,1.362
C1-H11,1.090
C1-H12,1.089
C1-H13,1.088
C3-H14,1.089
C3-H15,1.088
C3-H16,1.089
C7-H17,1.076
N9-H18,1.015
O10-H19,0.960

angle,value (degrees)
C1-P2-C3,99.9
C1-P2-C4,99.7
C3-P2-C4,99.4
P2-C4-O5,121.4
P2-C4-C8,129.9
O5-C4-C8,108.7
C4-O5-N6,109.3
O5-N6-C7,106.0
N6-C7-C8,111.5
C7-C8-N9,127.1
C7-C8-C4,104.5
N9-C8-C4,128.3
C8-N9-O10,108.6

## CP(C)c1onnc1C(=O)Oc1ccc(S(C)(=O)=O)cc1

bond,length (Å)
C1-P2,1.835
P2-C3,1.833
P2-C4,1.825
C4:O5,1.324
O5:N6,1.479
N6:N7,1.240
N7:C8,1.377
C8-C9,1.459
C9=O10,1.204
C9-O11,1.351
O11-C12,1.389
C12:C13,1.388
C13:C14,1.388
C14:C15,1.391
C15-S16,1.764
S16-C17,1.767
S16=O18,1.433
S16=O19,1.433
C15:C20,1.390
C20:C21,1.388
C8:C4,1.373
C21:C12,1.387
C1-H22,1.090
C1-H23,1.089
C1-H24,1.087
C3-H25,1.088
C3-H26,1.088
C3-H27,1.090
C13-H28,1.078
C14-H29,1.080
C17-H30,1.088
C17-H31,1.086
C17-H32,1.086
C20-H33,1.080
C21-H34,1.080

angle,value (degrees)
C1-P2-C3,100.2
C1-P2-C4,99.2
C3-P2-C4,98.4
P2-C4-O5,120.2
P2-C4-C8,131.8
O5-C4-C8,107.8
C4-O5-N6,106.3
O5-N6-N7,107.2
N6-N7-C8,111.2
N7-C8-C9,125.1
N7-C8-C4,107.5
C9-C8-C4,127.4
C8-C9-O10,123.5
C8-C9-O11,111.3

## CP(C)c1snc(C(F)(F)F)c1S[C@@H]1CCCC[C@@H]1CO

bond,length (Å)
C1-P2,1.837
P2-C3,1.837
P2-C4,1.821
C4:S5,1.705
S5:N6,1.640
N6:C7,1.314
C7-C8,1.509
C8-F9,1.323
C8-F10,1.343
C8-F11,1.337
C7:C12,1.426
C12-S13,1.759
S13-C14,1.846
C14-C15,1.526
C15-C16,1.524
C16-C17,1.525
C17-C18,1.526
C18-C19,1.526
C19-C20,1.527
C20-O21,1.416
C12:C4,1.385
C19-C14,1.534
C1-H22,1.090
C1-H23,1.090
C1-H24,1.088
C3-H25,1.090
C3-H26,1.091
C3-H27,1.089
C14-H28,1.090
C15-H29,1.095
C15-H30,1.091
C16-H31,1.091
C16-H32,1.092
C17-H33,1.091
C17-H34,1.095
C18-H35,1.092
C18-H36,1.092
C19-H37,1.099
C20-H38,1.090
C20-H39,1.095
O21-H40,0.962

angle,value (degrees)
C1-P2-C3,99.5
C1-P2-C4,99.0
C3-P2-C4,99.5
P2-C4-S5,125.4
P2-C4-C12,126.7
S5-C4-C12,107.9
C4-S5-N6,96.5
S5-N6-C7,108.7
N6-C7-C8,118.1
N6-C7-C12,117.1
C8-C7-C12,124.9
C7-C8-F9,111.9
C7-C8-F10,111.2
C7-C8-F11,111.0

## CP(C)c1snnc1Oc1c(N)nnc(CN)c1F

bond,length (Å)
C1-P2,1.836
P2-C3,1.835
P2-C4,1.817
C4:S5,1.693
S5:N6,1.676
N6:N7,1.292
N7:C8,1.351
C8-O9,1.366
O9-C10,1.372
C10:C11,1.409
C11-N12,1.370
C11:N13,1.325
N13:N14,1.337
N14:C15,1.320
C15-C16,1.516
C16-N17,1.448
C15:C18,1.400
C18-F19,1.336
C8:C4,1.376
C18:C10,1.364
C1-H20,1.088
C1-H21,1.089
C1-H22,1.090
C3-H23,1.089
C3-H24,1.090
C3-H25,1.090
N12-H26,1.005
N12-H27,1.006
C16-H28,1.090
C16-H29,1.092
N17-H30,1.012
N17-H31,1.012

angle,value (degrees)
C1-P2-C3,100.0
C1-P2-C4,98.8
C3-P2-C4,99.2
P2-C4-S5,128.2
P2-C4-C8,127.1
S5-C4-C8,104.7
C4-S5-N6,94.6
S5-N6-N7,111.0
N6-N7-C8,112.8
N7-C8-O9,120.1
N7-C8-C4,116.9
O9-C8-C4,122.9
C8-O9-C10,116.9
O9-C10-C11,118.4